Computed proton affinities (gas phase, 298.15 K, ±2 kJ/mol)

**Cn1cnc(C(=O)O)n1**

{"ion_formed": "Cn1c[nH+]c(C(=O)O)n1", "atom": "N", "proton_affinity_kj_per_mol": 902}
{"ion_formed": "Cn1cnc(C(O)=[OH+])n1", "atom": "O", "proton_affinity_kj_per_mol": 848}
{"ion_formed": "Cn1cnc(C(=O)[OH2+])n1", "atom": "O", "proton_affinity_kj_per_mol": 763}

**C=CN(Cl)C(=O)O**

{"ion_formed": "C=CN(Cl)C(O)=[OH+]", "atom": "O", "proton_affinity_kj_per_mol": 816}
{"ion_formed": "C=CN(Cl)C(=O)[OH2+]", "atom": "O", "proton_affinity_kj_per_mol": 688}

**CCc1coc(C(=O)OC)n1**

{"ion_formed": "CCc1coc(C(=O)OC)[nH+]1", "atom": "N", "proton_affinity_kj_per_mol": 907}
{"ion_formed": "CCc1coc(C(=[OH+])OC)n1", "atom": "O", "proton_affinity_kj_per_mol": 850}
{"ion_formed": "CCc1coc(C(=O)[OH+]C)n1", "atom": "O", "proton_affinity_kj_per_mol": 772}

**CC(=O)OC=CON=O**

{"ion_formed": "CC(=[OH+])OC=CON=O", "atom": "O", "proton_affinity_kj_per_mol": 830}
{"ion_formed": "CC(=O)[OH+]C=CON=O", "atom": "O", "proton_affinity_kj_per_mol": 754}

**NCCOc1nnco1**

{"ion_formed": "[NH3+]CCOc1nnco1", "atom": "N", "proton_affinity_kj_per_mol": 940}
{"ion_formed": "NCCOc1[nH+]nco1", "atom": "N", "proton_affinity_kj_per_mol": 934}
{"ion_formed": "NCCOc1n[nH+]co1", "atom": "N", "proton_affinity_kj_per_mol": 891}

**CC(=O)C(C)(C)CCc1ccccc1**

{"ion_formed": "CC(=[OH+])C(C)(C)CCc1ccccc1", "atom": "O", "proton_affinity_kj_per_mol": 873}

**C#CN1CC(C(F)(F)F)CC1=O**

{"ion_formed": "C#CN1CC(C(F)(F)F)CC1=[OH+]", "atom": "O", "proton_affinity_kj_per_mol": 853}